Distorted molecules: calculated positions (Å) and forces (eV/Å, ±0.009); atoms in the order of the SMILES, hydrogens last

## CC(=O)N[C@H](O)[C@H](O)CS

Energy above the relaxed shape: 1.438 eV

| atom | x (Å) | y (Å) | z (Å) | Fx (eV/Å) | Fy (eV/Å) | Fz (eV/Å) |
| --- | --- | --- | --- | --- | --- | --- |
| C1 | -2.610 | -1.198 | -1.060 | 1.995 | 5.719 | 3.028 |
| C2 | -1.174 | -0.962 | -0.561 | -0.963 | -0.339 | -0.555 |
| O3 | -0.689 | -1.788 | 0.176 | 0.711 | -1.180 | 1.096 |
| N4 | -0.486 | 0.121 | -0.960 | -2.988 | 0.251 | -0.815 |
| C5 | 0.885 | 0.323 | -0.765 | 1.737 | 4.222 | -3.954 |
| O6 | 1.698 | -0.485 | -1.638 | -1.716 | 1.987 | -0.391 |
| C7 | 1.427 | 0.383 | 0.619 | -0.331 | -1.999 | 2.281 |
| O8 | 1.746 | -0.953 | 1.002 | -1.061 | -1.853 | 0.010 |
| C9 | 0.464 | 0.959 | 1.726 | 3.510 | 1.214 | -2.097 |
| S10 | 0.118 | 2.652 | 1.298 | -0.868 | 1.124 | 0.009 |
| H11 | -2.615 | -2.006 | -1.572 | 0.072 | -5.147 | -3.985 |
| H12 | -3.160 | -1.428 | -0.202 | -1.012 | 0.082 | 1.342 |
| H13 | -2.973 | -0.320 | -1.563 | -0.489 | 0.045 | -0.347 |
| H14 | -1.034 | 0.713 | -1.605 | 1.143 | -0.334 | 0.606 |
| H15 | 1.060 | 1.363 | -1.272 | -0.471 | -1.460 | 1.317 |
| H16 | 2.001 | -1.077 | -1.015 | 1.631 | -2.801 | 1.732 |
| H17 | 2.415 | 0.828 | 0.619 | -0.118 | 0.703 | -0.119 |
| H18 | 0.926 | -1.559 | 0.868 | 1.432 | 1.624 | 0.206 |
| H19 | 0.909 | 0.885 | 2.695 | 0.250 | -0.256 | 0.440 |
| H20 | -0.390 | 0.408 | 1.640 | -2.484 | -1.207 | 0.119 |
| H21 | 1.301 | 3.240 | 1.534 | 0.021 | -0.396 | 0.080 |

Bond to hydrogen, length, relaxed length, force on H away from its neighbour:
C1–H11 0.957 1.088 6.480
C1–H12 1.045 1.087 1.617
C1–H13 1.075 1.087 0.364
N4–H14 1.033 1.004 -1.176
C5–H15 1.170 1.086 -1.939
O6–H16 0.911 0.967 3.546
C7–H17 1.084 1.092 0.181
O8–H18 1.028 0.977 -2.126
C9–H19 1.069 1.087 0.521
C9–H20 1.020 1.089 2.722
S10–H21 1.342 1.339 -0.141

## O=[N+]([O-])[C@H]1N[C@@H]1CO

Energy above the relaxed shape: 0.173 eV

| atom | x (Å) | y (Å) | z (Å) | Fx (eV/Å) | Fy (eV/Å) | Fz (eV/Å) |
| --- | --- | --- | --- | --- | --- | --- |
| O1 | -2.544 | -0.077 | -1.011 | 0.009 | 0.005 | -0.021 |
| N2 | -1.618 | 0.684 | -1.258 | -0.009 | -0.008 | 0.039 |
| O3 | -1.541 | 1.424 | -2.222 | -0.005 | 0.002 | -0.023 |
| C4 | -0.481 | 0.709 | -0.318 | 0.007 | 0.014 | 0.004 |
| N5 | -0.710 | 0.165 | 0.999 | 0.016 | 0.010 | 0.006 |
| C6 | 0.078 | -0.610 | 0.036 | 0.014 | -0.001 | 0.025 |
| C7 | 1.540 | -0.745 | 0.376 | 0.061 | -0.026 | -0.110 |
| O8 | 2.029 | 0.406 | 1.020 | 3.074 | -1.119 | -3.640 |
| H9 | 0.108 | 1.603 | -0.433 | -0.008 | -0.002 | -0.003 |
| H10 | -1.658 | -0.194 | 1.041 | -0.017 | -0.007 | -0.005 |
| H11 | -0.405 | -1.466 | -0.421 | 0.003 | -0.002 | -0.010 |
| H12 | 2.123 | -0.875 | -0.534 | -0.011 | -0.021 | 0.008 |
| H13 | 1.672 | -1.636 | 0.997 | 0.000 | 0.009 | 0.013 |
| H14 | 1.457 | 0.594 | 1.672 | -3.135 | 1.144 | 3.719 |

Bond to hydrogen, length, relaxed length, force on H away from its neighbour:
C4–H9 1.077 1.077 -0.006
N5–H10 1.015 1.015 0.018
C6–H11 1.084 1.084 0.004
C7–H12 1.089 1.089 -0.010
C7–H13 1.094 1.094 0.000
O8–H14 0.887 0.964 4.995

## CC(C)C[C@H](C#N)c1ccco1

Energy above the relaxed shape: 3.363 eV

| atom | x (Å) | y (Å) | z (Å) | Fx (eV/Å) | Fy (eV/Å) | Fz (eV/Å) |
| --- | --- | --- | --- | --- | --- | --- |
| C1 | -0.281 | -1.274 | -2.583 | -0.008 | -0.045 | 0.017 |
| C2 | 0.276 | -0.630 | -1.319 | 0.049 | 0.051 | -0.008 |
| C3 | 1.794 | -0.761 | -1.278 | -0.017 | -0.051 | 0.027 |
| C4 | -0.388 | -1.265 | -0.101 | -0.041 | -0.055 | -0.065 |
| C5 | 0.029 | -0.652 | 1.253 | -0.051 | 0.070 | -0.096 |
| C6 | -0.685 | -1.346 | 2.330 | -6.585 | -6.248 | 9.227 |
| N7 | -1.460 | -2.072 | 3.395 | 6.611 | 6.212 | -9.143 |
| C8 | -0.240 | 0.816 | 1.347 | -0.053 | 0.047 | 0.018 |
| C9 | -1.291 | 1.544 | 1.797 | 0.012 | 0.039 | -0.022 |
| C10 | -0.950 | 2.918 | 1.566 | -0.009 | -0.034 | 0.004 |
| C11 | 0.279 | 2.910 | 1.000 | -0.011 | 0.037 | 0.009 |
| O12 | 0.733 | 1.633 | 0.858 | 0.041 | -0.023 | 0.004 |
| H13 | -1.364 | -1.170 | -2.636 | -0.008 | 0.002 | -0.003 |
| H14 | -0.044 | -2.340 | -2.605 | -0.004 | 0.015 | -0.001 |
| H15 | 0.150 | -0.819 | -3.473 | 0.004 | 0.011 | -0.001 |
| H16 | 0.021 | 0.433 | -1.335 | -0.001 | -0.001 | 0.004 |
| H17 | 2.085 | -1.812 | -1.203 | -0.007 | 0.018 | -0.004 |
| H18 | 2.230 | -0.223 | -0.438 | 0.008 | 0.012 | 0.011 |
| H19 | 2.236 | -0.358 | -2.188 | 0.012 | 0.011 | -0.028 |
| H20 | -0.153 | -2.332 | -0.075 | -0.001 | -0.012 | 0.007 |
| H21 | -1.472 | -1.176 | -0.187 | -0.007 | 0.002 | 0.008 |
| H22 | 1.096 | -0.813 | 1.414 | 0.070 | -0.031 | 0.031 |
| H23 | -2.185 | 1.153 | 2.248 | -0.009 | -0.014 | 0.009 |
| H24 | -1.539 | 3.786 | 1.799 | 0.005 | -0.001 | -0.001 |
| H25 | 0.943 | 3.683 | 0.661 | -0.001 | -0.009 | -0.004 |

Bond to hydrogen, length, relaxed length, force on H away from its neighbour:
C1–H13 1.089 1.089 0.008
C1–H14 1.092 1.092 -0.015
C1–H15 1.089 1.089 0.007
C2–H16 1.093 1.093 -0.001
C3–H17 1.093 1.093 -0.019
C3–H18 1.089 1.089 0.018
C3–H19 1.089 1.089 0.032
C4–H20 1.093 1.093 0.012
C4–H21 1.091 1.091 0.006
C5–H22 1.091 1.091 0.078
C9–H23 1.075 1.075 0.016
C10–H24 1.075 1.075 -0.004
C11–H25 1.074 1.074 -0.006

## CC(=O)Oc1cc(=O)[nH]c(=O)[nH]1

Energy above the relaxed shape: 8.992 eV

| atom | x (Å) | y (Å) | z (Å) | Fx (eV/Å) | Fy (eV/Å) | Fz (eV/Å) |
| --- | --- | --- | --- | --- | --- | --- |
| C1 | -2.537 | -2.164 | 0.186 | -9.284 | -2.505 | -2.691 |
| C2 | -1.463 | -1.683 | -0.289 | 19.493 | 5.596 | -4.301 |
| O3 | -0.278 | -2.181 | -1.000 | -8.236 | 0.763 | 3.242 |
| O4 | -1.061 | -0.356 | 0.271 | -3.807 | -3.169 | -0.067 |
| C5 | 0.062 | 0.388 | 0.159 | -4.276 | 3.562 | 1.929 |
| C6 | -0.115 | 1.696 | 0.693 | 12.190 | -5.693 | -7.094 |
| C7 | 1.387 | 2.510 | 0.683 | -10.078 | -9.232 | -1.588 |
| O8 | 1.382 | 3.515 | 1.118 | 1.239 | 12.630 | 5.719 |
| N9 | 2.250 | 1.931 | 0.001 | 4.365 | -6.246 | -3.860 |
| C10 | 2.332 | 0.540 | -0.553 | -15.802 | 6.518 | 7.073 |
| O11 | 3.206 | 0.267 | -1.096 | 13.837 | -5.484 | -7.896 |
| N12 | 0.999 | -0.110 | -0.612 | 5.522 | 5.964 | 0.832 |
| H13 | -3.366 | -1.387 | -0.178 | 1.158 | -1.478 | -0.249 |
| H14 | -2.680 | -3.121 | -0.298 | -0.546 | -0.241 | 0.049 |
| H15 | -2.932 | -2.134 | 1.094 | -0.101 | -0.045 | 4.632 |
| H16 | -0.776 | 2.020 | 1.238 | -6.980 | 2.978 | 5.496 |
| H17 | 3.142 | 2.320 | -0.064 | 1.580 | 0.977 | -0.098 |
| H18 | 1.036 | -1.012 | -0.807 | -0.273 | -4.894 | -1.127 |

Bond to hydrogen, length, relaxed length, force on H away from its neighbour:
C1–H13 1.193 1.088 -1.691
C1–H14 1.082 1.083 0.263
C1–H15 0.991 1.088 4.284
C6–H16 0.916 1.075 9.361
N9–H17 0.975 1.008 1.841
N12–H18 0.924 1.009 5.007

## C=CCCC(=O)/N=C/CCO

Energy above the relaxed shape: 8.215 eV

| atom | x (Å) | y (Å) | z (Å) | Fx (eV/Å) | Fy (eV/Å) | Fz (eV/Å) |
| --- | --- | --- | --- | --- | --- | --- |
| C1 | -0.497 | 1.611 | 2.509 | -14.988 | -9.713 | 4.505 |
| C2 | -1.761 | 1.148 | 1.684 | 17.673 | 9.842 | -4.034 |
| C3 | -1.599 | 1.361 | 0.112 | -2.629 | 2.539 | 0.535 |
| C4 | -0.317 | 2.248 | -0.399 | -1.984 | -4.347 | 1.373 |
| C5 | 0.905 | 1.288 | -0.171 | -3.298 | 1.658 | -3.826 |
| O6 | 1.936 | 1.741 | 0.105 | 4.005 | 1.398 | 2.011 |
| N7 | 0.815 | -0.020 | -0.740 | -1.500 | 3.971 | -0.762 |
| C8 | 1.099 | -0.819 | 0.133 | 2.826 | -3.328 | 3.809 |
| C9 | 1.080 | -2.218 | -0.194 | 6.556 | -3.057 | -2.772 |
| C10 | 0.797 | -2.712 | -1.567 | 0.723 | 10.840 | -2.529 |
| O11 | -0.455 | -2.060 | -1.898 | -0.777 | -8.489 | 0.268 |
| H12 | 0.134 | 2.187 | 2.185 | 6.837 | 5.902 | -3.240 |
| H13 | -0.807 | 1.309 | 3.706 | 1.829 | 1.350 | -3.426 |
| H14 | -2.472 | 0.673 | 1.884 | -10.450 | -7.224 | 4.179 |
| H15 | -1.778 | 0.409 | -0.407 | 0.834 | 0.091 | 0.085 |
| H16 | -2.607 | 1.925 | -0.248 | 2.127 | -0.832 | 0.856 |
| H17 | -0.522 | 2.380 | -1.457 | 0.498 | 0.237 | -0.060 |
| H18 | -0.231 | 3.151 | 0.176 | 0.162 | 0.308 | -0.003 |
| H19 | 1.550 | -0.654 | 1.227 | -1.351 | 0.442 | -2.168 |
| H20 | 0.425 | -2.705 | 0.361 | -2.515 | -2.406 | 3.349 |
| H21 | 2.271 | -2.834 | -0.209 | -2.961 | 1.986 | 1.403 |
| H22 | 1.586 | -2.095 | -2.342 | -1.520 | -2.664 | 1.879 |
| H23 | 0.681 | -3.695 | -1.593 | -0.368 | -4.071 | -0.743 |
| H24 | -0.714 | -1.237 | -2.043 | 0.269 | 5.567 | -0.689 |

Bond to hydrogen, length, relaxed length, force on H away from its neighbour:
C1–H12 0.914 1.081 9.591
C1–H13 1.273 1.080 -3.988
C2–H14 0.878 1.085 13.320
C3–H15 1.099 1.092 -0.255
C3–H16 1.210 1.093 -2.415
C4–H17 1.086 1.092 -0.007
C4–H18 1.074 1.088 0.270
C8–H19 1.195 1.092 -2.434
C9–H20 0.987 1.093 4.739
C9–H21 1.341 1.094 -3.558
C10–H22 1.266 1.093 -3.395
C10–H23 0.990 1.088 4.104
O11–H24 0.875 0.963 5.271

## C=C[C@@H]1CC[C@@H](CC(C)=O)CC1

Energy above the relaxed shape: 0.331 eV

| atom | x (Å) | y (Å) | z (Å) | Fx (eV/Å) | Fy (eV/Å) | Fz (eV/Å) |
| --- | --- | --- | --- | --- | --- | --- |
| C1 | -0.431 | -4.589 | 0.430 | -0.472 | -0.835 | 0.627 |
| C2 | -0.458 | -3.376 | 0.980 | -0.077 | 0.520 | -0.235 |
| C3 | -0.113 | -2.080 | 0.266 | 0.987 | -1.259 | 0.000 |
| C4 | 1.121 | -1.412 | 0.954 | -1.927 | -0.536 | 0.894 |
| C5 | 1.491 | -0.147 | 0.274 | -0.492 | 1.013 | -0.813 |
| C6 | 0.311 | 0.857 | 0.207 | -0.420 | -1.817 | 0.954 |
| C7 | 0.699 | 2.109 | -0.473 | -0.354 | 1.847 | -0.016 |
| C8 | -0.328 | 3.271 | -0.332 | 0.108 | -1.268 | 1.163 |
| C9 | -0.146 | 4.439 | -1.233 | -2.292 | -0.037 | -0.680 |
| O10 | -1.211 | 3.210 | 0.509 | 0.423 | 0.224 | -0.621 |
| C11 | -0.884 | 0.184 | -0.472 | -0.652 | -0.361 | 1.025 |
| C12 | -1.291 | -1.151 | 0.201 | 0.177 | 0.907 | -0.182 |
| H13 | -0.767 | -5.478 | 1.013 | 0.441 | 0.821 | -0.590 |
| H14 | -0.135 | -4.752 | -0.598 | 0.031 | 0.030 | -0.006 |
| H15 | -0.791 | -3.275 | 2.010 | 0.041 | 0.020 | -0.009 |
| H16 | 0.172 | -2.365 | -0.774 | -0.011 | 0.255 | 0.505 |
| H17 | 1.914 | -2.124 | 0.948 | 0.724 | -0.481 | 0.026 |
| H18 | 0.853 | -1.230 | 2.041 | 0.257 | -0.087 | -1.058 |
| H19 | 1.851 | -0.344 | -0.743 | -0.136 | -0.074 | 0.004 |
| H20 | 2.305 | 0.323 | 0.776 | 0.765 | 0.441 | 0.499 |
| H21 | -0.020 | 1.039 | 1.253 | 0.335 | 0.247 | -0.498 |
| H22 | 1.640 | 2.500 | -0.065 | -0.027 | 0.001 | -0.108 |
| H23 | 0.849 | 1.973 | -1.536 | 0.211 | -0.222 | -0.359 |
| H24 | 0.862 | 4.729 | -1.290 | 1.279 | 0.421 | -0.180 |
| H25 | -0.802 | 5.257 | -0.882 | 0.492 | -0.348 | -0.234 |
| H26 | -0.507 | 4.124 | -2.250 | 0.459 | 0.344 | 0.757 |
| H27 | -1.738 | 0.861 | -0.444 | 0.000 | 0.042 | -0.151 |
| H28 | -0.650 | -0.046 | -1.484 | 0.276 | 0.004 | -1.107 |
| H29 | -1.612 | -0.939 | 1.211 | -0.243 | 0.085 | 0.448 |
| H30 | -2.131 | -1.623 | -0.314 | 0.096 | 0.102 | -0.052 |

Bond to hydrogen, length, relaxed length, force on H away from its neighbour:
C1–H13 1.115 1.081 -1.096
C1–H14 1.082 1.082 0.010
C2–H15 1.087 1.086 -0.019
C3–H16 1.115 1.095 -0.539
C4–H17 1.066 1.091 0.860
C4–H18 1.134 1.094 -1.089
C5–H19 1.097 1.095 -0.035
C5–H20 1.066 1.093 1.014
C6–H21 1.112 1.095 -0.528
C7–H22 1.098 1.097 -0.063
C7–H23 1.082 1.095 0.410
C9–H24 1.050 1.090 1.353
C9–H25 1.106 1.086 -0.624
C9–H26 1.124 1.090 -0.929
C11–H27 1.090 1.090 0.022
C11–H28 1.064 1.096 1.113
C12–H29 1.081 1.095 0.508
C12–H30 1.093 1.091 -0.093

## C=CCC(=C=O)CCl

Energy above the relaxed shape: 2.844 eV

| atom | x (Å) | y (Å) | z (Å) | Fx (eV/Å) | Fy (eV/Å) | Fz (eV/Å) |
| --- | --- | --- | --- | --- | --- | --- |
| C1 | 0.316 | -2.277 | 0.437 | -0.689 | -5.416 | 3.177 |
| C2 | 0.187 | -1.447 | -0.485 | -3.740 | 2.955 | -7.902 |
| C3 | 0.814 | -0.125 | -0.679 | -0.228 | 0.622 | 3.652 |
| C4 | -0.200 | 0.983 | -0.362 | 0.050 | 1.135 | -0.084 |
| C5 | -0.432 | 1.990 | -1.281 | 4.045 | -19.450 | 17.851 |
| O6 | -0.563 | 2.743 | -1.946 | -3.447 | 17.848 | -16.071 |
| C7 | -0.722 | 1.132 | 1.062 | -1.055 | 4.401 | -2.543 |
| Cl8 | 0.491 | 1.581 | 2.309 | 0.009 | -0.011 | -0.203 |
| H9 | -0.271 | -3.261 | 0.435 | 1.001 | 1.671 | 0.209 |
| H10 | 1.045 | -2.112 | 1.171 | 0.797 | -0.020 | 1.227 |
| H11 | -0.649 | -1.647 | -1.377 | 2.055 | 0.303 | 2.373 |
| H12 | 1.688 | -0.097 | 0.023 | -0.650 | 0.429 | -0.226 |
| H13 | 1.220 | 0.108 | -1.584 | 0.924 | -0.144 | -2.814 |
| H14 | -1.585 | 1.959 | 1.044 | 2.000 | -1.586 | 0.277 |
| H15 | -1.180 | 0.287 | 1.377 | -1.072 | -2.738 | 1.074 |

Bond to hydrogen, length, relaxed length, force on H away from its neighbour:
C1–H9 1.146 1.080 -1.948
C1–H10 1.048 1.082 1.411
C2–H11 1.239 1.085 -3.144
C3–H12 1.121 1.092 -0.637
C3–H13 1.019 1.090 2.835
C7–H14 1.195 1.086 -2.545
C7–H15 1.011 1.087 3.107